# Geometry and vibrations (calculated, gas phase, Å, at the energy minimum)

## O=NO/C=C/CO, C3H5NO3

12
O=NO/C=C/CO
O 2.242 3.327 0.784
N 1.243 2.743 0.685
O 1.486 1.402 0.166
C 0.291 0.734 0.052
C 0.241 -0.508 -0.417
C -1.054 -1.242 -0.533
O -1.078 -2.413 0.272
H -0.575 1.304 0.362
H 1.150 -1.020 -0.702
H -1.885 -0.576 -0.284
H -1.205 -1.595 -1.552
H -0.856 -2.155 1.168

Frequencies (harmonic, cm-1): 62, 123, 134, 169, 281, 318, 358, 396, 512, 655, 785, 838, 947, 960, 1053, 1133, 1174, 1222, 1293, 1329, 1372, 1428, 1516, 1703, 1760, 3019, 3101, 3185, 3191, 3836
Zero-point energy: 54.1 kcal/mol
Entropy at 298.15 K (vibrations below 60 cm^-1 counted as 60): 364.6 J/(mol K)
Rotational constants (GHz): 15.987, 0.881, 0.878

## O=NO/C=C\CO, C3H5NO3

12
O=NO/C=C\CO
O 0.616 1.564 3.292
N 1.140 1.432 2.264
O 0.351 0.560 1.402
C 0.984 0.426 0.186
C 0.457 -0.304 -0.792
C -0.852 -1.023 -0.721
O -1.735 -0.602 -1.754
H 1.924 0.954 0.113
H 1.009 -0.361 -1.720
H -1.306 -0.895 0.262
H -0.705 -2.089 -0.888
H -1.884 0.339 -1.643

Frequencies (harmonic, cm-1): 52, 84, 146, 174, 286, 325, 333, 477, 560, 704, 769, 803, 948, 956, 1034, 1068, 1146, 1225, 1266, 1365, 1402, 1439, 1518, 1702, 1757, 3055, 3108, 3190, 3210, 3840
Zero-point energy: 54.2 kcal/mol
Entropy at 298.15 K (vibrations below 60 cm^-1 counted as 60): 366.9 J/(mol K)
Rotational constants (GHz): 8.711, 1.088, 1.012

## O=NO/C=C\C[N+](=O)[O-], C3H4N2O4

13
O=NO/C=C\C[N+](=O)[O-]
O -2.401 2.570 -1.796
N -1.398 2.041 -2.020
O -1.104 1.037 -0.972
C 0.089 0.431 -1.257
C 0.611 -0.496 -0.459
C -0.039 -0.949 0.801
N 0.875 -0.720 1.973
O 0.418 -0.132 2.939
O 2.010 -1.159 1.880
H 0.557 0.758 -2.175
H 1.553 -0.941 -0.737
H -0.956 -0.416 1.022
H -0.216 -2.024 0.801

Frequencies (harmonic, cm-1): 19, 31, 87, 132, 162, 234, 312, 438, 462, 493, 618, 699, 739, 770, 812, 934, 956, 989, 1049, 1164, 1241, 1272, 1338, 1400, 1428, 1486, 1617, 1713, 1778, 3088, 3185, 3199, 3229
Zero-point energy: 53.0 kcal/mol
Entropy at 298.15 K (vibrations below 60 cm^-1 counted as 60): 400.5 J/(mol K)
Rotational constants (GHz): 4.477, 0.669, 0.609